# Bond lengths and angles (calculated, isolated molecules, atoms numbered as in the SMILES, hydrogens last)

## COCCc1cccc(CO)c1

bond: length (Å)
C1-O2: 1.408
O2-C3: 1.409
C3-C4: 1.517
C4-C5: 1.503
C5:C6: 1.392
C6:C7: 1.393
C7:C8: 1.388
C8:C9: 1.396
C9-C10: 1.505
C10-O11: 1.420
C9:C12: 1.391
C12:C5: 1.396

angle: value (degrees)
C1-O2-C3: 111.5
O2-C3-C4: 108.6
C3-C4-C5: 110.9
C4-C5-C6: 121.0
C4-C5-C12: 120.5
C6-C5-C12: 118.5
C5-C6-C7: 120.6
C6-C7-C8: 120.2
C7-C8-C9: 120.0
C8-C9-C10: 120.1
C8-C9-C12: 119.1
C10-C9-C12: 120.7
C9-C10-O11: 112.9
C9-C12-C5: 121.5

## COCCc1cccc(O)c1

bond: length (Å)
C1-O2: 1.408
O2-C3: 1.411
C3-C4: 1.518
C4-C5: 1.505
C5:C6: 1.393
C6:C7: 1.393
C7:C8: 1.387
C8:C9: 1.391
C9-O10: 1.366
C9:C11: 1.389
C11:C5: 1.396

angle: value (degrees)
C1-O2-C3: 111.5
O2-C3-C4: 109.0
C3-C4-C5: 113.2
C4-C5-C6: 120.6
C4-C5-C11: 120.4
C6-C5-C11: 119.0
C5-C6-C7: 120.3
C6-C7-C8: 120.7
C7-C8-C9: 119.0
C8-C9-O10: 117.3
C8-C9-C11: 120.7
O10-C9-C11: 122.1
C9-C11-C5: 120.3

## COCCc1cccc(S)c1

bond: length (Å)
C1-O2: 1.408
O2-C3: 1.408
C3-C4: 1.517
C4-C5: 1.503
C5:C6: 1.394
C6:C7: 1.389
C7:C8: 1.389
C8:C9: 1.393
C9-S10: 1.764
C9:C11: 1.394
C11:C5: 1.393

angle: value (degrees)
C1-O2-C3: 111.4
O2-C3-C4: 108.7
C3-C4-C5: 110.7
C4-C5-C6: 120.8
C4-C5-C11: 120.2
C6-C5-C11: 119.0
C5-C6-C7: 120.3
C6-C7-C8: 120.6
C7-C8-C9: 119.5
C8-C9-S10: 122.8
C8-C9-C11: 119.7
S10-C9-C11: 117.5
C9-C11-C5: 120.9

## COCCc1cccc(SC)c1

bond: length (Å)
C1-O2: 1.408
O2-C3: 1.411
C3-C4: 1.518
C4-C5: 1.505
C5:C6: 1.391
C6:C7: 1.394
C7:C8: 1.385
C8:C9: 1.400
C9-S10: 1.760
S10-C11: 1.795
C9:C12: 1.392
C12:C5: 1.398

angle: value (degrees)
C1-O2-C3: 111.6
O2-C3-C4: 108.8
C3-C4-C5: 113.0
C4-C5-C6: 120.7
C4-C5-C12: 120.0
C6-C5-C12: 119.3
C5-C6-C7: 120.2
C6-C7-C8: 120.4
C7-C8-C9: 119.9
C8-C9-S10: 116.5
C8-C9-C12: 119.5
S10-C9-C12: 124.0
C9-S10-C11: 102.6
C9-C12-C5: 120.7

## COc1cccc(CCBr)c1

bond: length (Å)
C1-O2: 1.414
O2-C3: 1.359
C3:C4: 1.392
C4:C5: 1.395
C5:C6: 1.385
C6:C7: 1.398
C7-C8: 1.506
C8-C9: 1.518
C9-Br10: 1.948
C7:C11: 1.388
C11:C3: 1.396

angle: value (degrees)
C1-O2-C3: 116.9
O2-C3-C4: 124.4
O2-C3-C11: 115.5
C4-C3-C11: 120.0
C3-C4-C5: 119.0
C4-C5-C6: 121.0
C5-C6-C7: 119.9
C6-C7-C8: 120.6
C6-C7-C11: 119.3
C8-C7-C11: 120.1
C7-C8-C9: 109.6
C8-C9-Br10: 111.1
C7-C11-C3: 120.7

## COc1cccc(CCC(C)(C)C)c1

bond: length (Å)
C1-O2: 1.413
O2-C3: 1.361
C3:C4: 1.391
C4:C5: 1.395
C5:C6: 1.385
C6:C7: 1.398
C7-C8: 1.504
C8-C9: 1.531
C9-C10: 1.535
C10-C11: 1.528
C10-C12: 1.528
C10-C13: 1.528
C7:C14: 1.387
C14:C3: 1.396

angle: value (degrees)
C1-O2-C3: 116.8
O2-C3-C4: 124.4
O2-C3-C14: 115.5
C4-C3-C14: 120.1
C3-C4-C5: 118.9
C4-C5-C6: 121.1
C5-C6-C7: 120.1
C6-C7-C8: 120.7
C6-C7-C14: 119.0
C8-C7-C14: 120.3
C7-C8-C9: 111.1
C8-C9-C10: 116.2
C9-C10-C11: 107.8
C9-C10-C12: 110.9